## Enthalpies of isomers (calculated, isolated molecules, 298.15 K, from a machine-learned potential, ±1 kJ/mol)

### C8H11N5O2

| isomer | ΔH relative to the lowest isomer listed (kJ/mol) |
| --- | --- |
| Nc1[nH]nnc1C(=O)N[C@@H]1CC[C@@H]2O[C@@H]21 | 0 |
| Nc1[nH]nnc1C(=O)N[C@@H]1CC[C@H]2O[C@@H]12 | 2 |

### C12H23NO3S

| isomer | ΔH relative to the lowest isomer listed (kJ/mol) |
| --- | --- |
| CS(=O)(=O)[C@@H]1CNC[C@@H]2CCC[C@@H](CCO)[C@H]21 | 0 |
| CS(=O)(=O)[C@@H]1CNC[C@H]2CCC[C@@H](CCO)[C@@H]21 | 5 |
| CS(=O)(=O)[C@@H]1CNC[C@@H]2CCC[C@H](CCO)[C@H]21 | 16 |
| CS(=O)(=O)[C@@H]1CNC[C@@H]2CCC[C@H](CCO)[C@@H]21 | 33 |

### C10H18O2

| isomer | ΔH relative to the lowest isomer listed (kJ/mol) |
| --- | --- |
| CC(=O)[C@@H]1CCC[C@H](C(C)C)O1 | 0 |
| CC(=O)[C@@H]1CCC[C@@H](C(C)C)O1 | 7 |